Conformers, calculated (isolated molecules, atoms numbered as in the SMILES, hydrogens last, from a machine-learned potential, ±0.4 kJ/mol)

**O=C(/C=C/[C@@H](O)C1CCC1)CCl**

conformer: shape, energy above the lowest (kJ/mol)
- 1: O1-C2-C3-C4 -4°; C3-C4-C5-O6 -6°; C4-C5-O6-H16 174°; C4-C5-C7-C8 67°; O1-C2-C11-Cl12 128°, 0.0
- 2: O1-C2-C3-C4 3°; C3-C4-C5-O6 -2°; C4-C5-O6-H16 -173°; C4-C5-C7-C8 -66°; O1-C2-C11-Cl12 -127°, 1.8
- 3: O1-C2-C3-C4 178°; C3-C4-C5-O6 -9°; C4-C5-O6-H16 -64°; C4-C5-C7-C8 -69°; O1-C2-C11-Cl12 112°, 1.9
- 4: O1-C2-C3-C4 2°; C3-C4-C5-O6 130°; C4-C5-O6-H16 -59°; C4-C5-C7-C8 172°; O1-C2-C11-Cl12 -129°, 2.7
- 5: O1-C2-C3-C4 -176°; C3-C4-C5-O6 -6°; C4-C5-O6-H16 -177°; C4-C5-C7-C8 -66°; O1-C2-C11-Cl12 -111°, 3.2

**O=C(/C=C\[C@@H](O)C1CCC1)CCl**

- 1: O1-C2-C3-C4 -18°; C3-C4-C5-O6 74°; C4-C5-O6-H16 -72°; C4-C5-C7-C8 -70°; O1-C2-C11-Cl12 136°; hydrogen bond O6-H···O1 2.01 Å, 0.0
- 2: O1-C2-C3-C4 -18°; C3-C4-C5-O6 73°; C4-C5-O6-H16 -71°; C4-C5-C7-C8 169°; O1-C2-C11-Cl12 134°; hydrogen bond O6-H···O1 2.01 Å, 0.3
- 3: O1-C2-C3-C4 -17°; C3-C4-C5-O6 73°; C4-C5-O6-H16 -71°; C4-C5-C7-C8 -173°; O1-C2-C11-Cl12 132°; hydrogen bond O6-H···O1 2.00 Å, 2.7
- 4: O1-C2-C3-C4 -9°; C3-C4-C5-O6 -27°; C4-C5-O6-H16 48°; C4-C5-C7-C8 -179°; O1-C2-C11-Cl12 130°; hydrogen bond O6-H···O1 1.78 Å, 3.7
- 5: O1-C2-C3-C4 16°; C3-C4-C5-O6 148°; C4-C5-O6-H16 -72°; C4-C5-C7-C8 -172°; O1-C2-C11-Cl12 -131°, 4.8

**O=C(/C=C/[C@@H](O)C1CCC1)[N+](=O)[O-]**

- 1: O1-C2-C3-C4 -2°; C3-C4-C5-O6 -4°; C4-C5-O6-H17 174°; C4-C5-C7-C8 172°; O1-C2-N11-O12 176°, 0.0
- 2: O1-C2-C3-C4 -180°; C3-C4-C5-O6 -4°; C4-C5-O6-H17 174°; C4-C5-C7-C8 171°; O1-C2-N11-O12 87°, 0.6
- 3: O1-C2-C3-C4 0°; C3-C4-C5-O6 -5°; C4-C5-O6-H17 -176°; C4-C5-C7-C8 -67°; O1-C2-N11-O12 -2°, 1.5
- 4: O1-C2-C3-C4 -2°; C3-C4-C5-O6 -4°; C4-C5-O6-H17 172°; C4-C5-C7-C8 72°; O1-C2-N11-O12 -2°, 3.8
- 5: O1-C2-C3-C4 -1°; C3-C4-C5-O6 -5°; C4-C5-O6-H17 -174°; C4-C5-C7-C8 -173°; O1-C2-N11-O12 176°, 5.3